Geometry (computed, isolated molecules, Å, at the energy minimum)

23
C6H14N2S
H -0.1780 -2.8513 -0.5600
H -1.2029 1.1315 0.6466
H 0.9086 0.3594 -2.1204
H -1.0948 -1.1558 -2.0158
H 0.5422 -1.4088 2.8866
H 1.0982 -2.1295 -1.5270
H 1.3554 0.8578 2.2980
H -0.2696 0.8400 2.9497
C -0.5672 -0.8182 -1.1180
N -0.9652 1.3868 -1.9951
H -0.7282 -1.3014 1.6869
H -0.5662 2.2927 -2.2038
H -1.3296 0.9954 -2.8535
H -1.3372 -0.6824 -0.3587
N 0.6525 1.2621 -0.3136
C 0.3874 -1.9340 -0.7223
C 0.2754 -0.9532 1.9338
H -0.1896 2.4354 1.1985
C 0.3257 0.5653 2.0741
C -0.1712 1.3879 0.8901
H 1.5398 0.8424 -0.0787
S 1.4411 -1.6570 0.7311
C 0.0734 0.5348 -1.4288

Structure: N[C@@H]1CCSCCCN1

39
C12H20N4O2S
H 3.2520 -0.5827 -2.8619
C -1.7560 -0.6346 1.8001
O -3.5154 3.7543 0.4989
C 1.1502 0.3673 -0.3019
N -3.0078 1.7689 -0.8970
C 0.4439 -0.6524 0.3075
H 2.5307 -2.8008 -2.6449
H -0.1246 -2.6599 0.6365
H -3.2881 2.2595 2.5323
H 0.2571 -2.4257 -1.8084
H -2.1154 -1.5468 1.3228
N 3.5000 -2.5225 -0.8598
C 2.3773 0.3398 -1.1514
H 3.4714 -1.9586 -0.0200
C -1.4985 2.3173 1.3348
H -2.2602 1.3196 -1.4115
C -2.4173 1.6338 2.3489
H 3.2652 0.2141 -0.5238
H -3.4380 1.1034 -0.2565
H 2.4899 1.3153 -1.6292
H -1.8532 1.5334 3.2860
C -0.6295 -0.0382 1.0190
C 2.3680 -0.7332 -2.2364
N 0.5556 1.5580 0.0380
H -1.4247 -0.9023 2.8138
H 0.7550 2.4494 -0.3825
H -3.5995 -0.0145 2.4223
O -1.4459 3.6754 -0.8836
C 1.0756 -2.6679 -1.1263
C 2.3879 -2.1904 -1.7498
H 4.3830 -2.3209 -1.3112
H 1.1348 -3.7549 -1.0542
C -0.5269 1.3170 0.8382
H -1.0248 3.1897 1.7912
C 0.7463 -2.1191 0.2607
N -2.8578 0.3373 1.8325
H 1.5573 -2.3700 0.9508
H 1.4955 -0.5883 -2.8787
S -2.4131 3.0304 -0.0454

Structure: N[C@@H]1CCc2[nH]c3c(c2CC1)CNC[C@@H]3S(N)(=O)=O

35
C12H18BNO3
H -3.0339 -0.4664 -0.7179
C -0.0977 -1.5351 -1.9211
H -1.2564 2.7395 3.4717
C -0.6697 1.5048 1.9531
C -0.9441 -0.9048 -1.0156
N -1.6819 2.2514 2.6939
H 5.0156 0.3694 -0.2999
C 0.4574 2.3342 1.3624
C 1.8030 -0.2771 -1.0856
C -1.3589 0.7449 0.8345
H 2.2649 2.0107 0.2356
H -2.0867 2.9625 2.0954
H 3.4484 -0.2927 -3.1164
C -2.3942 -1.3094 -0.9802
C 0.9469 0.3749 -0.1714
H -2.3728 -2.1307 1.0236
C 1.2550 -1.2253 -1.9508
H -0.5051 -2.2685 -2.6051
O 4.0861 0.2738 -0.0789
H -3.6960 -2.7130 0.0107
C -0.4176 0.0546 -0.1287
H 1.8923 -1.7520 -2.6521
O -1.9435 -3.6274 -0.3407
H -1.0057 -3.4183 -0.3571
H -1.9784 1.4574 0.2746
H -0.2338 0.7810 2.6493
B 3.3491 -0.0270 -1.1836
O 4.0262 -0.1404 -2.3686
H 2.0557 0.9162 1.5661
C -2.6410 -2.4464 0.0110
C 1.5156 1.4225 0.7621
H 0.0419 2.9953 0.5942
H -2.0508 0.0288 1.2750
H -2.6950 -1.6555 -1.9695
H 0.9055 2.9682 2.1300

Structure: N[C@@H]1CCc2c(B(O)O)ccc(CCO)c2C1

21
C7H8F3N3
H -1.1471 2.1460 1.8109
H -2.2446 -1.0817 1.6039
N 1.4545 0.9162 -1.7052
H 0.1708 2.5382 -1.6551
F 2.8848 -1.3029 -2.4783
C 0.3663 1.5463 -1.2842
F 2.1970 -2.3540 -0.7229
H -0.9036 -0.1715 2.2808
C -0.3629 0.7547 -0.3665
C -0.2866 -1.4269 0.6303
H -2.4821 0.5075 -0.1834
N 1.4133 -0.2991 -1.0896
C -1.3357 -0.5422 1.3501
H 0.4062 -1.9029 1.3203
H -0.7548 -2.2137 0.0370
H -2.2461 2.6290 0.7141
C 2.5275 -1.1637 -1.2156
C -1.6210 0.6982 0.4608
F 3.5830 -0.7195 -0.5404
C 0.3428 -0.4048 -0.2558
N -1.9617 1.8469 1.2886

Structure: N[C@@H]1CCc2c1cnn2C(F)(F)F